# Reaction enthalpies from bond strengths, calculated (gas phase, 298.15 K, bond dissociation enthalpies in kcal/mol, ±0.4 kcal/mol)

C=CCO[SiH3] + methane (C) → C[SiH3] + allyl alcohol (C=CCO)
Broken: Si-O in C=CCO[SiH3] 112.5, C-H in methane (C) 104.7
Formed: Si-C in C[SiH3] 88.8, O-H in allyl alcohol (C=CCO) 105.6
ΔH = 217.2 - 194.4 = 22.8 kcal/mol